## Computed isomers (isolated molecules, 298.15 K)

### C10H17ClFN3O3S (±0.013 eV)

isomer,ΔH relative to the lowest isomer listed (eV)
NC[C@@H]1C[C@@]2(C(N)=O)[C@@H](Cl)CC[C@](F)(S(N)(=O)=O)[C@@H]12,0.000
NC[C@@H]1C[C@@]2(C(N)=O)[C@H](Cl)CC[C@](F)(S(N)(=O)=O)[C@@H]12,0.015
NC[C@@H]1C[C@@]2(C(N)=O)[C@H](Cl)CC[C@@](F)(S(N)(=O)=O)[C@@H]12,0.015
NC[C@@H]1C[C@@]2(C(N)=O)[C@H](Cl)CC[C@](F)(S(N)(=O)=O)[C@H]12,0.920

### C14H13ClN4O3S (±0.014 eV)

isomer,ΔH relative to the lowest isomer listed (eV)
COC(=O)c1cc(CN)c2c(c1)S[C@@H](/C(Cl)=N/c1cnon1)C2,0.000
COC(=O)c1cc(CN)c2c(c1)S[C@@H](/C(Cl)=N\c1cnon1)C2,0.029

### C15H18FN5O3 (±0.04 eV)

isomer,ΔH relative to the lowest isomer listed (eV)
CNc1ccc(O)c(NC(=O)c2nnc(F)n2C(=O)C(C)(C)C)c1,0.000
CC(=O)[C@@H]1[C@@H](NC(=O)Nc2ccc3occc3c2)N[C@@H](F)[C@@H]1NN,0.173

### C3H4NP (±0.007 eV)

isomer,ΔH relative to the lowest isomer listed (eV)
N#C/C=C\P,0.000
N#C/C=C/P,0.027

### C11H14O3 (±0.03 eV)

isomer,ΔH relative to the lowest isomer listed (eV)
O=C(CCc1ccccc1)[C@@H](O)CO,0.000
CO[C@@](O)(Cc1ccccc1)C(C)=O,0.078
CO[C@@](O)(CC=O)c1ccc(C)cc1,0.238
C=CC[C@@](O)(OC)Oc1ccccc1,0.820

### C13H18O4S (±0.03 eV)

isomer,ΔH relative to the lowest isomer listed (eV)
Cc1ccc(CC(=O)O[C@@H](C)CS(C)(=O)=O)cc1,0.000
C[C@@H](CCc1ccccc1)OC(=O)CS(C)(=O)=O,0.190